Computed heats of reaction (isolated molecules, 298.15 K, from a machine-learned potential, ±3 kJ/mol)

reaction	type	reaction enthalpy (kJ/mol)
CC(=O)Nc1cnccc1C(N)=O + O (water) ⇌ CC(=O)Nc1cnccc1C(=O)O + N (ammonia)	hydrolysis of the C(=O)-N bond	5
CC(=O)Nc1cnccc1C=O + ClCl (chlorine) ⇌ CC(=O)Nc1c(C=O)ccnc1Cl + Cl (hydrogen chloride)	chlorination of the aromatic ring	-109
CC(=O)Nc1cnccc1CN + O[N+](=O)[O-] (nitric acid) ⇌ CC(=O)Nc1cnc([N+](=O)[O-])cc1CN + O (water)	nitration of the aromatic ring with nitric acid	-125
CC(=O)Nc1cnccc1CO + ClCl (chlorine) ⇌ CC(=O)Nc1cnc(Cl)cc1CO + Cl (hydrogen chloride)	chlorination of the aromatic ring	-127
CC(=O)Nc1cnccc1Cl + O (water) ⇌ CC(=O)O (acetic acid) + Nc1cnccc1Cl	hydrolysis of the C(=O)-N bond	0
CC(=O)Nc1cnccc1N(C)C + ClCl (chlorine) ⇌ CC(=O)Nc1cnccc1N(C)CCl + Cl (hydrogen chloride)	chlorination of a saturated carbon	-133
CC(=O)Nc1cnccc1S + O[N+](=O)[O-] (nitric acid) ⇌ CC(=O)Nc1cncc([N+](=O)[O-])c1S + O (water)	nitration of the aromatic ring with nitric acid	-108
CC(=O)Oc1ccncc1Br + ClCl (chlorine) ⇌ CC(=O)Oc1cc(Cl)ncc1Br + Cl (hydrogen chloride)	chlorination of the aromatic ring	-124
CC(=O)Oc1ccncc1C + ClCl (chlorine) ⇌ CC(=O)Oc1c(C)cncc1Cl + Cl (hydrogen chloride)	chlorination of the aromatic ring	-117
CC(=O)Oc1ccncc1C(=O)O + C (methane) ⇌ CC (ethane) + O=COc1ccncc1C(=O)O	exchange of groups with methane	48
CC(=O)Oc1ccncc1C(C)C + O (water) ⇌ CC(=O)O (acetic acid) + CC(C)c1cnccc1O	hydrolysis of the C(=O)-O bond	-11
CC(=O)Oc1ccncc1C(F)(F)F + O (water) ⇌ CC(=O)O (acetic acid) + Oc1ccncc1C(F)(F)F	hydrolysis of the C(=O)-O bond	-16